## Geometry, computed (gas phase, Å, at the energy minimum)

### CP(C)/C=C\c1cccc(C=O)c1, C11H13OP

26
C11H13OP
C 0.882 -0.443 2.054
P -0.603 -1.460 1.675
C -0.208 -2.942 2.683
C -0.146 -2.134 0.047
C 0.119 -1.492 -1.104
C 0.086 -0.047 -1.369
C 0.906 0.480 -2.371
C 0.918 1.844 -2.656
C 0.090 2.707 -1.956
C -0.757 2.191 -0.973
C -1.669 3.083 -0.224
O -1.732 4.280 -0.384
C -0.760 0.831 -0.684
H 1.801 -1.005 1.889
H 0.830 -0.135 3.099
H 0.896 0.452 1.436
H 0.796 -3.318 2.484
H -0.933 -3.727 2.475
H -0.288 -2.683 3.738
H -0.091 -3.219 0.013
H 0.417 -2.098 -1.953
H 1.549 -0.189 -2.928
H 1.572 2.224 -3.427
H 0.075 3.769 -2.155
H -2.311 2.576 0.518
H -1.438 0.453 0.073

Rotational constants (GHz): 1.176, 0.408, 0.330

### CP(C)c1cccc(/C=C\C(F)F)c1, C11H13F2P

27
C11H13F2P
C 2.160 2.359 0.174
P 0.567 2.401 1.092
C 0.971 1.196 2.420
C -0.461 1.355 -0.011
C -1.643 1.889 -0.523
C -2.441 1.144 -1.390
C -2.073 -0.146 -1.737
C -0.907 -0.717 -1.211
C -0.553 -2.097 -1.576
C -0.003 -3.019 -0.777
C 0.266 -2.831 0.674
F 0.046 -4.005 1.324
F 1.579 -2.510 0.897
C -0.102 0.054 -0.371
H 2.925 2.847 0.778
H 2.483 1.343 -0.051
H 2.055 2.915 -0.756
H 1.401 0.269 2.039
H 1.690 1.659 3.097
H 0.071 0.967 2.989
H -1.931 2.895 -0.249
H -3.349 1.573 -1.791
H -2.693 -0.726 -2.408
H -0.779 -2.389 -2.595
H 0.234 -4.002 -1.160
H -0.346 -2.063 1.142
H 0.834 -0.362 -0.020

Rotational constants (GHz): 0.761, 0.426, 0.309

### CP(C)c1cccc(/C=C/C2CCC2)c1, C14H19P

34
C14H19P
C -0.651 4.759 1.955
P -1.832 3.637 1.102
C -2.324 4.743 -0.282
C -0.664 2.519 0.241
C 0.389 2.967 -0.560
C 1.229 2.054 -1.188
C 1.035 0.688 -1.022
C -0.002 0.211 -0.216
C -0.245 -1.219 0.010
C 0.594 -2.222 -0.277
C 0.304 -3.656 -0.027
C 1.334 -4.499 0.769
C 1.025 -5.687 -0.167
C 0.483 -4.667 -1.190
C -0.844 1.145 0.397
H 0.086 5.185 1.274
H -1.211 5.570 2.420
H -0.133 4.210 2.739
H -1.467 5.178 -0.796
H -2.939 5.549 0.118
H -2.922 4.183 -0.998
H 0.554 4.027 -0.706
H 2.034 2.407 -1.817
H 1.686 -0.007 -1.534
H -1.196 -1.462 0.474
H 1.565 -2.007 -0.716
H -0.689 -3.770 0.413
H 1.170 -4.618 1.837
H 2.343 -4.119 0.602
H 1.850 -6.325 -0.471
H 0.224 -6.306 0.235
H 1.272 -4.332 -1.864
H -0.398 -4.927 -1.773
H -1.660 0.791 1.017

Rotational constants (GHz): 1.606, 0.172, 0.166

### CP(C)c1cccc(/C=C\C2CCC2)c1, C14H19P

34
C14H19P
C 2.206 -1.797 0.639
P 2.992 -0.255 1.263
C 2.151 -0.154 2.896
C 2.042 1.001 0.327
C 2.745 2.009 -0.333
C 2.064 2.995 -1.043
C 0.679 2.967 -1.116
C -0.051 1.948 -0.492
C -1.517 1.929 -0.613
C -2.294 0.843 -0.746
C -1.858 -0.575 -0.844
C -2.669 -1.537 -1.746
C -2.422 -2.651 -0.707
C -2.157 -1.543 0.333
C 0.647 0.991 0.246
H 2.458 -1.932 -0.412
H 2.604 -2.645 1.196
H 1.119 -1.787 0.744
H 1.066 -0.228 2.810
H 2.511 -0.964 3.529
H 2.404 0.791 3.374
H 3.826 2.023 -0.280
H 2.614 3.782 -1.539
H 0.151 3.731 -1.673
H -1.998 2.900 -0.622
H -3.366 1.006 -0.814
H -0.800 -0.640 -1.103
H -3.720 -1.247 -1.764
H -2.321 -1.687 -2.766
H -1.511 -3.204 -0.932
H -3.227 -3.355 -0.510
H -3.075 -1.251 0.843
H -1.374 -1.699 1.074
H 0.082 0.238 0.780

Rotational constants (GHz): 0.669, 0.382, 0.274

### CP(C)c1cccc(/C=C/[C@H]2CO2)c1, C12H15OP

29
C12H15OP
C 1.162 -3.597 -0.052
P 2.426 -2.481 -0.787
C 3.255 -1.935 0.761
C 1.397 -1.008 -1.149
C 1.471 -0.452 -2.425
C 0.704 0.666 -2.753
C -0.138 1.237 -1.813
C -0.226 0.704 -0.520
C -1.089 1.269 0.521
C -1.754 2.428 0.459
C -2.614 2.916 1.558
C -3.872 2.241 1.908
O -2.705 2.093 2.718
C 0.543 -0.419 -0.213
H 0.458 -3.903 -0.825
H 1.661 -4.489 0.326
H 0.611 -3.130 0.764
H 3.968 -1.146 0.530
H 3.805 -2.779 1.178
H 2.550 -1.571 1.508
H 2.125 -0.898 -3.162
H 0.762 1.086 -3.747
H -0.737 2.094 -2.087
H -1.177 0.693 1.435
H -1.684 3.075 -0.407
H -2.547 3.976 1.778
H -4.677 2.804 2.363
H -4.149 1.358 1.347
H 0.468 -0.832 0.786

Rotational constants (GHz): 1.114, 0.268, 0.232

### CP(C)c1cccc(/C=C\[N+](=O)[O-])c1, C10H12NO2P

26
C10H12NO2P
C 2.413 -2.254 -0.353
P 0.811 -2.114 -1.249
C 1.243 -0.746 -2.391
C -0.148 -1.230 0.034
C -0.473 -1.922 1.209
C -1.228 -1.320 2.204
C -1.682 -0.016 2.040
C -1.359 0.697 0.886
C -1.859 2.070 0.751
C -1.325 3.121 0.126
N -0.025 3.118 -0.534
O 0.923 2.582 0.020
O 0.020 3.692 -1.615
C -0.609 0.074 -0.116
H 2.295 -2.909 0.509
H 2.773 -1.282 -0.017
H 3.149 -2.704 -1.018
H 1.666 0.115 -1.872
H 0.369 -0.434 -2.961
H 1.978 -1.128 -3.099
H -0.143 -2.946 1.336
H -1.475 -1.867 3.103
H -2.279 0.453 2.811
H -2.820 2.267 1.212
H -1.823 4.068 0.010
H -0.395 0.615 -1.026

Rotational constants (GHz): 0.830, 0.460, 0.327